# Conformers of CCO[C@@]12CNC[C@@]3(CO)OCC[C@]31C[C@H](C(F)F)C2, computed (gas phase, atoms numbered as in the SMILES, hydrogens last, machine-learned potential, ±0.1 kcal/mol)

conformer: shape | energy above the lowest (kcal/mol)
1: C1-C2-O3-C4 165°; C2-O3-C4-C5 60°; C7-C8-C9-O10 64°; C8-C9-O10-H33 42°; C15-C16-C17-F18 179°; O3 on C4 axial; C20 on C4 equatorial; C9 on C8 equatorial; O11 on C8 axial; C13 on C14 equatorial; C15 on C14 axial; hydrogen bond O10-H···O11 2.18 Å | 0.00
2: C1-C2-O3-C4 165°; C2-O3-C4-C5 60°; C7-C8-C9-O10 169°; C8-C9-O10-H33 -64°; C15-C16-C17-F18 -59° | 1.05
3: C1-C2-O3-C4 67°; C2-O3-C4-C5 43°; C7-C8-C9-O10 64°; C8-C9-O10-H33 43°; C15-C16-C17-F18 -59°; O3 on C4 axial; C20 on C4 equatorial; C9 on C8 equatorial; O11 on C8 axial; C13 on C14 equatorial; C15 on C14 axial; hydrogen bond O10-H···O11 2.19 Å | 2.49
4: C1-C2-O3-C4 167°; C2-O3-C4-C5 57°; C7-C8-C9-O10 -58°; C8-C9-O10-H33 43°; C15-C16-C17-F18 -180°; hydrogen bond O10-H···N6 1.99 Å | 3.48
5: C1-C2-O3-C4 175°; C2-O3-C4-C5 57°; C7-C8-C9-O10 166°; C8-C9-O10-H33 -48°; C15-C16-C17-F18 67°; O3 on C4 equatorial; C20 on C4 axial; C9 on C8 axial; O11 on C8 equatorial; C13 on C14 axial; C15 on C14 equatorial; hydrogen bond O10-H···O11 2.21 Å | 3.80